**Tautomers, computed (gas phase, 298.15 K, ±0.014 eV)**

tautomer A: tautomer B, ΔH (A to B) (eV), ΔG (A to B) (eV), B at equilibrium (%)
C=NC=C(O)O: C=NCC(=O)O, -0.634, -0.648, >99
C=NCC=C(C)O: C=NCCC(C)=O, -0.346, -0.375, >99
C=NCCC(=C)O: C=NCCC(C)=O, -0.444, -0.490, >99
C=NCOC(=C)O: C=NCOC(C)=O, -1.072, -1.122, >99